Enthalpies of isomers (calculated, gas phase, 298.15 K)

**C6H9BrOS (±0.19 kcal/mol)**

isomer	ΔH relative to the lowest isomer listed (kcal/mol)
C=CO[C@@H](/C=C\Br)SC	0.5
C=CO[C@@H](/C=C/Br)SC	0.0

**C4H7BO4 (±0.19 kcal/mol)**

isomer	ΔH relative to the lowest isomer listed (kcal/mol)
C/C(=C/C(=O)O)B(O)O	0.0
C/C(=C\C(=O)O)B(O)O	5.2

**C5H8BrNO4 (±0.5 kcal/mol)**

isomer	ΔH relative to the lowest isomer listed (kcal/mol)
C[C@@H](C[N+](=O)[O-])OC(=O)CBr	68.3
CC(=O)OCC[C@@H](Br)[N+](=O)[O-]	69.0
O=C(O)C[C@@H](Br)CC[N+](=O)[O-]	56.9
COC(=O)CNC(=O)OCBr	0.5
COC(=O)[C@@H](Br)CC[N+](=O)[O-]	69.9
COC(=O)COC(=O)NCBr	0.0

**C7H9NO3 (±0.2 kcal/mol)**

isomer	ΔH relative to the lowest isomer listed (kcal/mol)
N#CCC(=O)/C=C(/O)CCO	7.6
N#CCC(=O)/C=C(\O)CCO	0.0

**C15H28N2O2S (±0.3 kcal/mol)**

isomer	ΔH relative to the lowest isomer listed (kcal/mol)
CN[C@@H]1CO[C@]2(CN)C[C@@]3(C)SCCCC[C@]23[C@@H](O)C1	42.2
CN[C@@H]1CO[C@@]2(CN)C[C@]3(C)SCCCC[C@]23[C@@H](O)C1	0.0
CN[C@@H]1CO[C@@]2(CN)C[C@]3(C)SCCCC[C@@]23[C@H](O)C1	40.2
CN[C@@H]1CO[C@@]2(CN)C[C@@]3(C)SCCCC[C@]23[C@H](O)C1	12.7

**C7H7ClN4OS (±0.6 kcal/mol)**

isomer	ΔH relative to the lowest isomer listed (kcal/mol)
CCOc1nc(N)c2nc(Cl)sc2n1	0.0
Nc1nc(Cl)sc1[C@@H](O)n1ccnc1	22.6

**C10H13N3OS2 (±0.7 kcal/mol)**

isomer	ΔH relative to the lowest isomer listed (kcal/mol)
N[C@@]12CSC[C@@H]1SC[C@H]2Oc1cccnn1	0.0
O=C(C[C@@H]1CCSC1)[C@H]1Cc2[nH]nnc2S1	5.4

**C18H31Cl2NO2Si (±0.3 kcal/mol)**

isomer	ΔH relative to the lowest isomer listed (kcal/mol)
C=C[C@]1(C)C[C@@](Cl)(C(=O)N(C)[C@@]2([Si](C)(C)C)CCC[C@@H](Cl)CO2)C1	1.1
C=C[C@]1(C)C[C@@](Cl)(C(=O)N(C)[C@@]2([Si](C)(C)C)CCC[C@H](Cl)CO2)C1	0.0
C=C[C@]1(C)C[C@](Cl)(C(=O)N(C)[C@@]2([Si](C)(C)C)CCC[C@H](Cl)CO2)C1	0.6
C=C[C@]1(C)C[C@](Cl)(C(=O)N(C)[C@@]2([Si](C)(C)C)CCC[C@@H](Cl)CO2)C1	0.7